Effects of one substituent (calculated, gas phase, 298.15 K, machine-learned potential, ±0.02 eV)

Bond dissociation enthalpy

substituent,molecule,product,bond dissociation enthalpy (eV)
isopropyl,COCNS(=O)(=O)c1cccc(C(C)C)c1,COCNS(=O)(=O)c1c[c]cc(C(C)C)c1 + [H],4.890
methyl,COCNS(=O)(=O)c1cccc(C)c1,COCNS(=O)(=O)c1c[c]cc(C)c1 + [H],4.898
cyclopropyl,COCNS(=O)(=O)c1cccc(C2CC2)c1,COCNS(=O)(=O)c1c[c]cc(C2CC2)c1 + [H],4.900
acetamido,COCNS(=O)(=O)c1cccc(NC(C)=O)c1,COCNS(=O)(=O)c1c[c]cc(NC(C)=O)c1 + [H],4.901
methylthio,COCNS(=O)(=O)c1cccc(SC)c1,COCNS(=O)(=O)c1c[c]cc(SC)c1 + [H],4.903
methoxy,COCNS(=O)(=O)c1cccc(OC)c1,COCNS(=O)(=O)c1c[c]cc(OC)c1 + [H],4.904
vinyl,C=Cc1cccc(S(=O)(=O)NCOC)c1,C=Cc1c[c]cc(S(=O)(=O)NCOC)c1 + [H],4.908
acetyl,COCNS(=O)(=O)c1cccc(C(C)=O)c1,COCNS(=O)(=O)c1c[c]cc(C(C)=O)c1 + [H],4.909
bromo,COCNS(=O)(=O)c1cccc(Br)c1,COCNS(=O)(=O)c1c[c]cc(Br)c1 + [H],4.912
ethynyl,C#Cc1cccc(S(=O)(=O)NCOC)c1,C#Cc1c[c]cc(S(=O)(=O)NCOC)c1 + [H],4.914
chloro,COCNS(=O)(=O)c1cccc(Cl)c1,COCNS(=O)(=O)c1c[c]cc(Cl)c1 + [H],4.914
methylsulfonyl,COCNS(=O)(=O)c1cccc(S(C)(=O)=O)c1,COCNS(=O)(=O)c1c[c]cc(S(C)(=O)=O)c1 + [H],4.928

substituent,molecule,product,bond dissociation enthalpy (eV)
methylthio,CSc1cccc(NCC(F)(F)F)c1,CSc1c[c]cc(NCC(F)(F)F)c1 + [H],4.874
methyl,Cc1cccc(NCC(F)(F)F)c1,Cc1c[c]cc(NCC(F)(F)F)c1 + [H],4.876
methoxy,COc1cccc(NCC(F)(F)F)c1,COc1c[c]cc(NCC(F)(F)F)c1 + [H],4.876
H,FC(F)(F)CNc1ccccc1,FC(F)(F)CNc1c[c]ccc1 + [H],4.880
phenyl,FC(F)(F)CNc1cccc(-c2ccccc2)c1,FC(F)(F)CNc1c[c]cc(-c2ccccc2)c1 + [H],4.882
hydroxy,Oc1cccc(NCC(F)(F)F)c1,Oc1c[c]cc(NCC(F)(F)F)c1 + [H],4.888
acetamido,CC(=O)Nc1cccc(NCC(F)(F)F)c1,CC(=O)Nc1c[c]cc(NCC(F)(F)F)c1 + [H],4.893
chloro,FC(F)(F)CNc1cccc(Cl)c1,FC(F)(F)CNc1c[c]cc(Cl)c1 + [H],4.894
methoxycarbonyl,COC(=O)c1cccc(NCC(F)(F)F)c1,COC(=O)c1c[c]cc(NCC(F)(F)F)c1 + [H],4.896
fluoro,Fc1cccc(NCC(F)(F)F)c1,Fc1c[c]cc(NCC(F)(F)F)c1 + [H],4.899
trifluoromethyl,FC(F)(F)CNc1cccc(C(F)(F)F)c1,FC(F)(F)CNc1c[c]cc(C(F)(F)F)c1 + [H],4.911
cyano,N#Cc1cccc(NCC(F)(F)F)c1,N#Cc1c[c]cc(NCC(F)(F)F)c1 + [H],4.915

Deprotonation enthalpy

substituent,molecule,product,deprotonation enthalpy (eV)
nitro,O=[N+]([O-])CCCC(F)(F)F,O=[N+]([O-])[CH-]CCC(F)(F)F,15.044
formyl,O=CCCCC(F)(F)F,O=C[CH-]CCC(F)(F)F,15.401
acetyl,CC(=O)CCCC(F)(F)F,CC(=O)[CH-]CCC(F)(F)F,15.519
methylsulfonyl,CS(=O)(=O)CCCC(F)(F)F,CS(=O)(=O)[CH-]CCC(F)(F)F,15.593
carboxy,O=C(O)CCCC(F)(F)F,O=C(O)[CH-]CCC(F)(F)F,15.624
methoxycarbonyl,COC(=O)CCCC(F)(F)F,COC(=O)[CH-]CCC(F)(F)F,15.755
carbamoyl,NC(=O)CCCC(F)(F)F,NC(=O)[CH-]CCC(F)(F)F,15.880
cyano,N#CCCCC(F)(F)F,N#C[CH-]CCC(F)(F)F,15.882